## Dissociation curves of FC=C=CS and methylamine, CN, S···N, computed (gas phase, molecules kept rigid in the shapes that they have in contact, zero with the same shapes far apart, ±0.004 eV)

distance (Å)	energy (eV)
3.02	-0.129
3.22	-0.227
3.42	-0.250
3.62	-0.237
3.82	-0.209
4.12	-0.164
4.42	-0.126
4.92	-0.080
5.42	-0.052
6.42	-0.025
7.42	-0.013
9.42	-0.006